# Calculated bonds broken and formed (gas phase, 298.15 K, bond dissociation enthalpies in kJ/mol, machine-learned potential, ±2 kJ/mol)

COC(=O)c1cnccc1OC(C)C(=O)OC + F -> CF + COC(=O)c1cnccc1OC(C)C(=O)O; broken C-O in COC(=O)c1cnccc1OC(C)C(=O)OC 374.4, F-H in F 570.3; formed C-F in CF 461.5, O-H in COC(=O)c1cnccc1OC(C)C(=O)O 462.9; ΔH 944.7 - 924.4 = 20.3 kJ/mol

COC(=O)c1cnns1 + N -> CON + O=Cc1cnns1; broken O-C in COC(=O)c1cnns1 423.6, N-H in N 448.6; formed O-N in CON 231.3, C-H in O=Cc1cnns1 380.8; ΔH 872.2 - 612.1 = 260.1 kJ/mol

COC(=O)c1conn1 + O -> CO + O=C(O)c1conn1; broken C-O in COC(=O)c1conn1 378.5, O-H in O 496.4; formed C-O in CO 384.1, O-H in O=C(O)c1conn1 468.1; ΔH 874.9 - 852.2 = 22.7 kJ/mol